# Bonds broken and formed (calculated, isolated molecules, 298.15 K, bond dissociation enthalpies in kcal/mol, machine-learned potential, ±0.5 kcal/mol)

CC(=N)Oc1ccccc1 + Cl → CC(=N)Cl + Oc1ccccc1; broken C-O in CC(=N)Oc1ccccc1 74.8, Cl-H in Cl 103.0; formed C-Cl in CC(=N)Cl 86.7, O-H in Oc1ccccc1 87.6; ΔH 177.8 - 174.3 = 3.5 kcal/mol

CC(=N)c1ccc(C#N)cc1 + N → N#Cc1ccc(N)cc1 + CC=N; broken C-C in CC(=N)c1ccc(C#N)cc1 102.6, N-H in N 107.2; formed C-N in N#Cc1ccc(N)cc1 106.1, C-H in CC=N 94.9; ΔH 209.8 - 201.0 = 8.8 kcal/mol